Acidities (computed, isolated molecules, 298.15 K, ±0.5 kcal/mol):

**N#CCC(F)=C=O**

{"ion_formed": "N#C[CH-]C(F)=C=O", "atom": "C", "deprotonation_enthalpy_kcal_per_mol": 340.3}

**NCCC=C=O**

{"ion_formed": "[NH-]CCC=C=O", "atom": "N", "deprotonation_enthalpy_kcal_per_mol": 386.6}

**O=C=C(Br)CCO**

{"ion_formed": "O=C=C(Br)CC[O-]", "atom": "O", "deprotonation_enthalpy_kcal_per_mol": 367.5}

**O=C=C(CS)CC(=O)O**

{"ion_formed": "O=C=C(C[S-])CC(=O)O", "atom": "S", "deprotonation_enthalpy_kcal_per_mol": 328.9}
{"ion_formed": "O=C=C(CS)CC(=O)[O-]", "atom": "O", "deprotonation_enthalpy_kcal_per_mol": 333.3}
{"ion_formed": "O=C=C([CH-]C(=O)O)CS", "atom": "C", "deprotonation_enthalpy_kcal_per_mol": 351.5}

**O=C=C(Cl)CC(=O)O**

{"ion_formed": "O=C=C(Cl)CC(=O)[O-]", "atom": "O", "deprotonation_enthalpy_kcal_per_mol": 335.9}
{"ion_formed": "O=C=C(Cl)[CH-]C(=O)O", "atom": "C", "deprotonation_enthalpy_kcal_per_mol": 343.9}

**O=C=C(O)CC1CCC1**

{"ion_formed": "O=C=C([O-])CC1CCC1", "atom": "O", "deprotonation_enthalpy_kcal_per_mol": 352.9}

**O=C=C(S)C[N+](=O)[O-]**

{"ion_formed": "O=C=C([S-])C[N+](=O)[O-]", "atom": "S", "deprotonation_enthalpy_kcal_per_mol": 332.2}
{"ion_formed": "O=C=C(S)[CH-][N+](=O)[O-]", "atom": "C", "deprotonation_enthalpy_kcal_per_mol": 341.0}